## Tautomeric equilibria (computed, gas phase, 298.15 K, from a machine-learned potential, ±0.02 eV)

tautomer A	tautomer B	ΔH (A to B) (eV)	ΔG (A to B) (eV)
COC(=O)C1CC(=O)N(SC)C1	COC(=O)C1C=C(O)N(SC)C1	0.996	1.003
COC(=O)C1CC(=O)N(SC)C1	COC(O)=C1C=C(O)N(SC)C1	2.048	2.024
COC(=O)C1CC(=O)N(SC)C1	COC(O)=C1CC(=O)N(SC)C1	1.165	1.130
NCCC(=O)NCc1ccccc1	NCC=C(O)NCc1ccccc1	0.914	0.924
NCCC(=O)NCc1ccccc1	NCCC(O)=NCc1ccccc1	0.530	0.538
Nc1cccc(NC(=O)CF)c1	Nc1cccc(N=C(O)CF)c1	0.664	0.649
Nc1cccc(NC(=O)CF)c1	Nc1cccc(NC(O)=CF)c1	1.219	1.208